## Computed electron affinities of radicals (isolated molecules, 298.15 K, from a machine-learned potential, ±0.5 kcal/mol)

{"radical": "O=C[C]1CC(Cl)OC1=O", "anion": "O=C[C-]1CC(Cl)OC1=O", "electron_affinity_kcal_per_mol": 75.7}
{"radical": "O=C[C]1CC(S)OC1=O", "anion": "O=C[C-]1CC(S)OC1=O", "electron_affinity_kcal_per_mol": 71.6}
{"radical": "O=CC1CC([S])OC1=O", "anion": "O=CC1CC([S-])OC1=O", "electron_affinity_kcal_per_mol": 70.6}
{"radical": "O=C[C]1CC([N+](=O)[O-])OC1=O", "anion": "O=C[C-]1CC([N+](=O)[O-])OC1=O", "electron_affinity_kcal_per_mol": 80.5}